Conformers of COC(=O)CC(=O)/N=C\O (computed, isolated molecules, atoms numbered as in the SMILES, hydrogens last, ±0.4 kJ/mol)

conformer	shape	ΔE (kJ/mol)
1	C1-O2-C3-O4 4°; O2-C3-C5-C6 85°; C3-C5-C6-O7 -2°; C5-C6-N8-C9 -179°; N8-C9-O10-H17 0°; hydrogen bond O10-H···O7 1.65 Å	0.0
2	C1-O2-C3-O4 0°; O2-C3-C5-C6 -162°; C3-C5-C6-O7 -109°; C5-C6-N8-C9 -177°; N8-C9-O10-H17 -1°; hydrogen bond O10-H···O7 1.65 Å	0.9
3	C1-O2-C3-O4 -2°; O2-C3-C5-C6 -39°; C3-C5-C6-O7 121°; C5-C6-N8-C9 178°; N8-C9-O10-H17 1°; hydrogen bond O10-H···O7 1.65 Å	1.0